Reaction thermochemistry, computed (isolated molecules, 298.15 K, machine-learned potential, ±2 kJ/mol):

| reaction | ΔH (kJ/mol) | ΔG (kJ/mol) |
| --- | --- | --- |
| NC(=S)CC1(Cl)CC1 + hydrogen chloride (Cl) = NC(=S)CC1CC1 + chlorine (ClCl) | 125.4 | 122.0 |